Bonds broken and formed (calculated, gas phase, 298.15 K, bond dissociation enthalpies in kJ/mol, from a machine-learned potential, ±2 kJ/mol)

C#Cc1nc(O)n[nH]1 + ammonia (N) → hydroxylamine (NO) + C#Cc1ncn[nH]1
Broken: O-C in C#Cc1nc(O)n[nH]1 504.8, N-H in ammonia (N) 448.6
Formed: O-N in hydroxylamine (NO) 265.9, C-H in C#Cc1ncn[nH]1 497.9
ΔH = 953.4 - 763.8 = 189.6 kJ/mol